## Enthalpies of isomers, calculated (isolated molecules, 298.15 K)

### C7H11FO (±0.19 kcal/mol)

isomer: relative enthalpy (kcal/mol)
- FC[C@H]1O[C@H]1C1CCC1: 1.8
- FC[C@H]1O[C@@H]1C1CCC1: 0.0

### C13H14FNO3 (±0.3 kcal/mol)

- C=C[C@H](OC/C=C\CF)c1ccc([N+](=O)[O-])cc1: 0.5
- C=C[C@H](OC/C=C/CF)c1ccc([N+](=O)[O-])cc1: 0.0

### C16H25N3 (±0.3 kcal/mol)

- C[C@H](c1cccc(NN)c1)[C@H]1CC[C@H]2NCC[C@@H]2C1: 2.4
- C[C@H](c1cccc(NN)c1)[C@@H]1CC[C@H]2NCC[C@H]2C1: 1.1
- C[C@H](c1cccc(NN)c1)[C@H]1CC[C@@H]2NCC[C@H]2C1: 0.6
- C[C@H](c1cccc(NN)c1)[C@H]1CC[C@H]2NCC[C@H]2C1: 0.0

### C9H13N (±0.2 kcal/mol)

- CN(C)[C@H]1[C@H]2C=CC=C[C@H]21: 1.5
- CN(C)[C@@H]1[C@H]2C=CC=C[C@H]21: 0.0

### C10H6F3NS (±0.7 kcal/mol)

- FC(F)(F)c1csc(-c2ccccc2)n1: 6.0
- FC(F)(F)c1nc(-c2ccccc2)cs1: 10.5
- FC(F)(F)c1ccc2ccc(S)nc2c1: 0.0
- FC(F)(F)c1ncccc1-c1cccs1: 17.3
- FC(F)(F)c1ccc(-c2cncs2)cc1: 8.1
- FC(F)(F)c1ccc(-c2ccncc2)s1: 14.6
- N#CCC(=S)c1ccc(C(F)(F)F)cc1: 25.3
- FC(F)(F)c1ccc2ccc(S)cc2n1: 4.2

### C14H25NO2S2 (±0.3 kcal/mol)

- CC[C@H]1CC[C@H](NO)[C@@H]2S[C@H](OC)[C@H](S)[C@]23CC[C@@H]13: 19.7
- CC[C@H]1CC[C@H](NO)[C@H]2S[C@H](OC)[C@H](S)[C@@]23CC[C@@H]13: 0.0
- CC[C@H]1CC[C@@H](NO)[C@H]2S[C@H](OC)[C@@H](S)[C@]23CC[C@H]13: 1.8
- CC[C@H]1CC[C@H](NO)[C@H]2S[C@H](OC)[C@H](S)[C@@]23CC[C@H]13: 18.5

### C9H11NO3 (±0.2 kcal/mol)

- NC(=O)/C=C/C=C/C=C\CC(=O)O: 1.0
- NC(=O)/C=C/C=C\C=C/CC(=O)O: 2.8
- NC(=O)/C=C/C=C\C=C\CC(=O)O: 1.2
- NC(=O)/C=C/C=C/C=C/CC(=O)O: 0.0

### C7H10ClNS (±0.5 kcal/mol)

- CC(C)(C)c1nc(Cl)cs1: 0.0
- CN(C)c1ccc(CCl)s1: 18.8
- CC(C)(C)c1csc(Cl)n1: 1.0
- N[C@H](CCl)Cc1cccs1: 5.1